Reaction enthalpies from bond strengths (computed, isolated molecules, 298.15 K, bond dissociation enthalpies in kJ/mol, ±2 kJ/mol)

Cc1cnc(C(N)=O)nc1 + CCl (chloromethane) -> CC(=O)c1ncc(C)cn1 + NCl
Broken: C-N in Cc1cnc(C(N)=O)nc1 427.3, C-Cl in CCl (chloromethane) 349.7
Formed: C-C in CC(=O)c1ncc(C)cn1 361.8, N-Cl in NCl 256.4
ΔH = 777.0 - 618.2 = 158.8 kJ/mol